**Conformers (calculated, isolated molecules, atoms numbered as in the SMILES, hydrogens last, ±0.1 kcal/mol)**

CC(=O)NC/C=C/C(F)F

conformer: shape | relative energy (kcal/mol)
1: C1-C2-N4-C5 -175°; C2-N4-C5-C6 80°; N4-C5-C6-C7 122°; C6-C7-C8-F9 121° | 0.00
2: C1-C2-N4-C5 179°; C2-N4-C5-C6 -80°; N4-C5-C6-C7 -120°; C6-C7-C8-F9 121° | 0.03
3: C1-C2-N4-C5 179°; C2-N4-C5-C6 -105°; N4-C5-C6-C7 5°; C6-C7-C8-F9 -123° | 0.24
4: C1-C2-N4-C5 175°; C2-N4-C5-C6 -80°; N4-C5-C6-C7 109°; C6-C7-C8-F9 -6° | 1.06
5: C1-C2-N4-C5 176°; C2-N4-C5-C6 -96°; N4-C5-C6-C7 -123°; C6-C7-C8-F9 5° | 1.18

CC(=O)NC/C=C\C(F)F

1: C1-C2-N4-C5 -178°; C2-N4-C5-C6 81°; N4-C5-C6-C7 -113°; C6-C7-C8-F9 165° | 0.00
2: C1-C2-N4-C5 173°; C2-N4-C5-C6 -83°; N4-C5-C6-C7 -97°; C6-C7-C8-F9 175° | 0.98
3: C1-C2-N4-C5 175°; C2-N4-C5-C6 -90°; N4-C5-C6-C7 -121°; C6-C7-C8-F9 -129° | 1.11
4: C1-C2-N4-C5 179°; C2-N4-C5-C6 -105°; N4-C5-C6-C7 -126°; C6-C7-C8-F9 -114° | 1.23

C=C[C@H]1CC[C@H](C(C)=O)C1

1: C1-C2-C3-C4 124°; C5-C6-C7-C8 159° | 0.00
2: C1-C2-C3-C4 4°; C5-C6-C7-C8 74° | 0.56
3: C1-C2-C3-C4 -122°; C5-C6-C7-C8 158° | 0.70
4: C1-C2-C3-C4 -123°; C5-C6-C7-C8 74° | 0.71
5: C1-C2-C3-C4 -114°; C5-C6-C7-C8 168° | 0.88